Computed vibrations of CC(=O)/C=C\N(C)C[Si](C)(C)C, C9H19NOSi (gas phase, harmonic)

Frequencies (harmonic, cm-1): 33, 56, 64, 70, 90, 99, 124, 149, 154, 160, 162, 194, 204, 216, 225, 234, 280, 334, 366, 416, 452, 554, 599, 618, 676, 682, 684, 700, 711, 746, 762, 784, 810, 818, 870, 877, 880, 935, 969, 993, 1044, 1105, 1147, 1164, 1225, 1250, 1272, 1282, 1284, 1292, 1327, 1387, 1439, 1453, 1458, 1461, 1462, 1465, 1468, 1474, 1475, 1482, 1487, 1489, 1517, 1542, 1626, 1707, 3000, 3021, 3023, 3027, 3028, 3042, 3081, 3100, 3101, 3103, 3104, 3113, 3135, 3136, 3138, 3144, 3151, 3159, 3182
Zero-point energy: 695.8 kJ/mol
Entropy at 298.15 K (vibrations below 60 cm^-1 counted as 60): 552.8 J/(mol K)
Rotational constants (GHz): 1.082, 0.599, 0.446